# Calculated bond lengths and angles (gas phase, atoms numbered as in the SMILES, hydrogens last)

## C/N=C(\COC)C[Si](C)(C)C

bond: length (Å)
- C1-N2: 1.455
- N2=C3: 1.277
- C3-C4: 1.513
- C4-O5: 1.406
- O5-C6: 1.409
- C3-C7: 1.493
- C7-Si8: 1.891
- Si8-C9: 1.870
- Si8-C10: 1.865
- Si8-C11: 1.868

angle: value (degrees)
- C1-N2-C3: 118.0
- N2-C3-C4: 122.1
- N2-C3-C7: 119.6
- C4-C3-C7: 118.2
- C3-C4-O5: 111.3
- C4-O5-C6: 111.1
- C3-C7-Si8: 111.5
- C7-Si8-C9: 110.4
- C7-Si8-C10: 108.1
- C7-Si8-C11: 108.5
- C9-Si8-C10: 109.5
- C9-Si8-C11: 109.8
- C10-Si8-C11: 110.6

## ON[C@@]12CCC[C@@H]1SCC2

bond: length (Å)
- O1-N2: 1.440
- N2-C3: 1.464
- C3-C4: 1.544
- C4-C5: 1.531
- C5-C6: 1.526
- C6-C7: 1.527
- C7-S8: 1.829
- S8-C9: 1.814
- C9-C10: 1.517
- C7-C3: 1.562
- C10-C3: 1.528

angle: value (degrees)
- O1-N2-C3: 108.7
- N2-C3-C4: 110.5
- N2-C3-C7: 114.2
- N2-C3-C10: 106.2
- C4-C3-C7: 104.6
- C4-C3-C10: 113.0
- C7-C3-C10: 108.6
- C3-C4-C5: 106.7
- C4-C5-C6: 103.1
- C5-C6-C7: 103.1
- C6-C7-S8: 112.3
- C6-C7-C3: 105.5
- S8-C7-C3: 106.9
- C7-S8-C9: 94.2

## C=C[C@@H](O/C=C\C(=O)OC)N(C)C

bond: length (Å)
- C1=C2: 1.330
- C2-C3: 1.501
- C3-O4: 1.451
- O4-C5: 1.332
- C5=C6: 1.343
- C6-C7: 1.464
- C7=O8: 1.207
- C7-O9: 1.353
- O9-C10: 1.428
- C3-N11: 1.422
- N11-C12: 1.459
- N11-C13: 1.455

angle: value (degrees)
- C1-C2-C3: 124.8
- C2-C3-O4: 110.4
- C2-C3-N11: 112.2
- O4-C3-N11: 109.9
- C3-O4-C5: 115.9
- O4-C5-C6: 124.3
- C5-C6-C7: 124.2
- C6-C7-O8: 127.1
- C6-C7-O9: 110.1
- O8-C7-O9: 122.8
- C7-O9-C10: 114.1
- C3-N11-C12: 113.8
- C3-N11-C13: 112.1
- C12-N11-C13: 110.9

## CC(=O)[C@H]1C=C[C@@H](c2ccncc2)C=C1

bond: length (Å)
- C1-C2: 1.505
- C2=O3: 1.209
- C2-C4: 1.535
- C4-C5: 1.496
- C5=C6: 1.331
- C6-C7: 1.501
- C7-C8: 1.519
- C8:C9: 1.390
- C9:C10: 1.391
- C10:N11: 1.333
- N11:C12: 1.338
- C12:C13: 1.388
- C7-C14: 1.503
- C14=C15: 1.332
- C15-C4: 1.505
- C13:C8: 1.393

angle: value (degrees)
- C1-C2-O3: 122.2
- C1-C2-C4: 116.3
- O3-C2-C4: 121.5
- C2-C4-C5: 111.2
- C2-C4-C15: 107.8
- C5-C4-C15: 112.4
- C4-C5-C6: 123.6
- C5-C6-C7: 123.8
- C6-C7-C8: 111.0
- C6-C7-C14: 111.9
- C8-C7-C14: 109.8
- C7-C8-C9: 121.4
- C7-C8-C13: 121.0
- C9-C8-C13: 117.6